Computed isomers (gas phase, 298.15 K, ±0.3 kcal/mol)

C10H18O2S

| isomer | relative enthalpy (kcal/mol) |
| --- | --- |
| COC(=O)[C@H]1CC[C@](C)(SC)CC1 | 0.0 |
| COC(=O)[C@H]1CC[C@@](C)(SC)CC1 | 0.7 |

C17H18O

| isomer | relative enthalpy (kcal/mol) |
| --- | --- |
| Cc1ccc(/C=C/[C@@H](O)c2ccc(C)cc2)cc1 | 0.0 |
| Cc1ccc(/C=C\[C@@H](O)c2ccc(C)cc2)cc1 | 2.2 |